Electron affinities of radicals (computed, gas phase, 298.15 K, ±0.6 kcal/mol)

| radical | anion | electron affinity (kcal/mol) |
| --- | --- | --- |
| COc1ccc([CH]C(=O)C=CC(F)F)cc1 | COc1ccc([CH-]C(=O)C=CC(F)F)cc1 | 56.6 |
| CP(C)C=CC(=O)[CH]C(C)(C)C | CP(C)C=CC(=O)[CH-]C(C)(C)C | 51.6 |
| [CH2]S(=O)(=O)C=CC(=O)CS(C)(=O)=O | [CH2-]S(=O)(=O)C=CC(=O)CS(C)(=O)=O | 69.5 |
| CS(=O)(=O)[CH]C(=O)C=CS(C)(=O)=O | CS(=O)(=O)C=CC(=O)[CH-]S(C)(=O)=O | 87.6 |
| [CH2]S(=O)(=O)CC(=O)C=CS(C)(=O)=O | [CH2-]S(=O)(=O)CC(=O)C=CS(C)(=O)=O | 69.1 |
| [CH2]S(=O)(=O)CC(=O)C=CCCO | [CH2-]S(=O)(=O)CC(=O)C=CCCO | 62.7 |
| CS(=O)(=O)[CH]C(=O)C=CCCO | CS(=O)(=O)[CH-]C(=O)C=CCCO | 81.7 |
| CS(=O)(=O)CC(=O)C=CCC[O] | CS(=O)(=O)CC(=O)C=CCC[O-] | 58.8 |